Calculated positions (Å), relaxed positions (Å), forces (eV/Å, ±0.009) and work on the way back, half of force times distance (eV), distorted molecules. Atoms in the order of the SMILES, hydrogens last

**O=C1C[C@H](OC(F)(F)F)N1**

Positions:
O1 -2.685 -0.881 -1.521
C2 -1.755 -0.445 -0.971
C3 -0.911 0.848 -1.203
C4 -0.129 0.411 0.105
O5 1.186 -0.014 -0.065
C6 1.883 -0.271 0.927
F7 3.133 -0.686 0.583
F8 1.273 -1.151 1.750
F9 2.029 0.867 1.700
N10 -1.034 -0.807 0.138
H11 -0.230 0.718 -2.011
H12 -1.415 1.677 -1.127
H13 -0.250 0.938 0.947
H14 -1.298 -1.539 0.742

Relaxed positions:
O1 -2.684 -0.925 -1.566
C2 -1.752 -0.431 -1.002
C3 -0.875 0.820 -1.182
C4 -0.183 0.367 0.111
O5 1.190 0.051 -0.136
C6 1.912 -0.219 0.962
F7 3.110 -0.618 0.591
F8 1.353 -1.180 1.711
F9 2.048 0.847 1.757
N10 -1.060 -0.773 0.142
H11 -0.225 0.795 -2.050
H12 -1.415 1.759 -1.122
H13 -0.245 1.025 0.974
H14 -1.174 -1.517 0.809

Forces:
O1 -2.359 -1.398 -1.209
C2 2.463 2.047 1.033
C3 3.480 -5.676 1.412
C4 -2.307 -3.783 -2.372
O5 -1.328 0.988 -5.303
C6 2.785 0.372 4.414
F7 -1.845 0.220 0.503
F8 0.804 -0.301 -0.065
F9 0.431 -0.790 -0.144
N10 0.054 1.690 -1.565
H11 0.165 0.397 -0.901
H12 -2.486 4.606 0.130
H13 -0.115 2.314 2.884
H14 0.260 -0.689 1.183

Work:
O1 0.057
C2 0.002
C3 0.157
C4 0.138
O5 0.218
C6 0.127
F7 0.031
F8 0.038
F9 0.008
N10 0.025
H11 0.033
H12 0.189
H13 0.139
H14 0.048

Sum of the work: 1.210 eV. Energy above the relaxed shape: 1.173 eV

**O=C(O)CC[C@H](O)[C@H](O)Oc1ccccc1**

Positions:
O1 -1.566 -1.922 3.481
C2 -0.536 -2.252 3.610
O3 -0.134 -3.153 4.503
C4 0.663 -1.793 2.959
C5 0.374 -0.801 1.805
C6 -0.163 -1.552 0.652
O7 0.748 -2.402 -0.010
C8 -0.772 -0.707 -0.560
O9 -1.228 -1.290 -1.598
O10 0.464 0.265 -0.805
C11 0.176 1.244 -1.605
C12 -1.170 1.531 -2.271
C13 -1.152 2.736 -2.949
C14 0.010 3.562 -3.022
C15 1.014 3.391 -2.639
C16 1.290 2.089 -1.790
H17 -0.913 -3.467 4.969
H18 1.310 -2.525 2.607
H19 1.323 -1.121 3.747
H20 1.373 -0.278 1.421
H21 -0.507 -0.119 2.138
H22 -1.005 -2.144 0.892
H23 1.456 -1.829 -0.311
H24 -1.523 0.055 -0.156
H25 -0.713 -2.195 -1.818
H26 -1.804 0.978 -2.218
H27 -1.998 2.928 -3.406
H28 -0.011 4.540 -3.664
H29 2.069 4.036 -2.537
H30 2.210 1.870 -1.168

Relaxed positions:
O1 -1.628 -1.969 3.366
C2 -0.487 -2.260 3.614
O3 -0.158 -3.154 4.567
C4 0.732 -1.694 2.941
C5 0.385 -0.775 1.782
C6 -0.155 -1.536 0.584
O7 0.815 -2.418 0.029
C8 -0.662 -0.618 -0.516
O9 -1.174 -1.351 -1.581
O10 0.455 0.165 -0.897
C11 0.227 1.290 -1.648
C12 -0.980 1.571 -2.279
C13 -1.105 2.757 -3.000
C14 -0.044 3.647 -3.105
C15 1.162 3.344 -2.479
C16 1.301 2.172 -1.751
H17 -0.990 -3.460 4.951
H18 1.354 -2.527 2.610
H19 1.303 -1.168 3.707
H20 1.273 -0.223 1.472
H21 -0.358 -0.044 2.103
H22 -0.990 -2.167 0.888
H23 1.536 -1.868 -0.293
H24 -1.461 0.032 -0.157
H25 -0.584 -2.105 -1.701
H26 -1.799 0.871 -2.242
H27 -2.042 2.974 -3.492
H28 -0.152 4.561 -3.670
H29 1.998 4.025 -2.553
H30 2.227 1.927 -1.252

Forces:
O1 -13.111 4.218 -1.901
C2 11.465 -3.892 2.069
O3 0.193 -1.594 1.414
C4 2.649 5.481 0.033
C5 0.375 1.211 0.171
C6 -1.220 0.412 -3.686
O7 0.553 -0.609 0.371
C8 2.284 4.461 5.505
O9 0.557 -4.683 -3.428
O10 -2.149 -4.108 1.242
C11 0.487 3.226 -2.262
C12 16.868 12.091 -0.111
C13 2.739 -2.714 2.494
C14 -26.196 8.165 -12.950
C15 31.282 -7.558 14.595
C16 -1.857 1.535 -0.889
H17 -0.147 -0.126 0.186
H18 0.972 -1.646 -0.321
H19 -1.697 -1.942 -1.548
H20 -2.350 -0.618 1.208
H21 1.972 -0.520 -0.524
H22 -0.728 -1.005 0.803
H23 0.202 0.038 -0.143
H24 0.692 -1.139 -0.593
H25 -1.318 3.016 1.013
H26 -13.236 -11.089 0.926
H27 -3.822 1.634 -2.429
H28 -1.109 -1.533 0.946
H29 -3.230 -1.190 -1.042
H30 -1.119 0.477 -1.147

Work:
O1 0.417
C2 0.301
O3 0.044
C4 0.362
C5 0.016
C6 0.124
O7 0.031
C8 0.445
O9 0.129
O10 0.158
C11 0.135
C12 1.845
C13 -0.028
C14 1.592
C15 3.660
C16 0.036
H17 0.004
H18 0.023
H19 0.094
H20 0.131
H21 0.137
H22 0.004
H23 0.006
H24 0.035
H25 0.110
H26 0.549
H27 0.226
H28 0.059
H29 0.130
H30 0.052

Sum of the work: 10.825 eV. Energy above the relaxed shape: 9.461 eV

**Cc1ccc([C@H]2CC[C@@H]2C=O)cc1**

Positions:
C1 -0.053 -2.001 -3.919
C2 0.056 -1.184 -2.624
C3 1.156 -0.393 -2.299
C4 1.197 0.319 -1.104
C5 0.142 0.262 -0.196
C6 0.195 1.025 1.089
C7 -0.988 1.932 1.513
C8 -0.771 1.491 2.976
C9 -0.005 0.269 2.448
C10 1.252 -0.160 3.126
O11 1.714 0.376 4.106
C12 -0.958 -0.534 -0.521
C13 -0.999 -1.244 -1.712
H14 -0.474 -1.318 -4.701
H15 0.990 -2.195 -4.275
H16 -0.590 -2.843 -3.830
H17 1.990 -0.333 -2.986
H18 2.063 0.926 -0.873
H19 1.124 1.596 1.141
H20 -0.905 2.990 1.276
H21 -1.926 1.548 1.116
H22 -0.093 2.153 3.510
H23 -1.649 1.306 3.587
H24 -0.650 -0.598 2.285
H25 1.788 -1.000 2.647
H26 -1.793 -0.606 0.165
H27 -1.861 -1.858 -1.939

Relaxed positions:
C1 -0.007 -1.929 -3.927
C2 0.056 -1.184 -2.624
C3 1.156 -0.393 -2.299
C4 1.197 0.319 -1.104
C5 0.142 0.262 -0.196
C6 0.195 1.025 1.089
C7 -0.988 1.932 1.513
C8 -0.771 1.491 2.976
C9 -0.005 0.269 2.448
C10 1.252 -0.160 3.126
O11 1.714 0.376 4.106
C12 -0.958 -0.534 -0.521
C13 -0.999 -1.244 -1.712
H14 -0.474 -1.318 -4.701
H15 0.990 -2.195 -4.275
H16 -0.590 -2.843 -3.830
H17 1.990 -0.333 -2.986
H18 2.063 0.926 -0.873
H19 1.124 1.596 1.141
H20 -0.905 2.990 1.276
H21 -1.926 1.548 1.116
H22 -0.093 2.153 3.510
H23 -1.649 1.306 3.587
H24 -0.650 -0.598 2.285
H25 1.788 -1.000 2.647
H26 -1.793 -0.606 0.165
H27 -1.861 -1.858 -1.939

Forces:
C1 3.233 4.729 -0.747
C2 -0.474 -0.768 -0.260
C3 -0.017 -0.114 -0.245
C4 -0.040 0.013 -0.010
C5 0.004 0.009 0.018
C6 0.003 0.004 0.004
C7 0.026 0.013 0.028
C8 0.027 0.009 -0.036
C9 -0.033 -0.003 0.003
C10 0.028 -0.002 0.008
O11 -0.003 -0.004 -0.008
C12 -0.058 -0.010 0.022
C13 0.052 0.090 0.077
H14 0.046 -0.765 0.532
H15 -0.892 -0.232 0.247
H16 -1.891 -2.946 0.359
H17 0.031 -0.010 0.003
H18 0.000 -0.008 -0.013
H19 -0.008 -0.004 0.000
H20 -0.001 -0.012 -0.003
H21 -0.015 -0.004 -0.013
H22 -0.003 0.005 0.004
H23 -0.017 -0.009 0.014
H24 0.009 0.005 0.002
H25 -0.008 0.003 -0.003
H26 0.006 0.011 0.004
H27 -0.004 -0.001 0.011

Work:
C1 0.248
C2 0.000
C3 0.000
C4 0.000
C5 0.000
C6 0.000
C7 0.000
C8 0.000
C9 0.000
C10 0.000
O11 0.000
C12 0.000
C13 0.000
H14 0.000
H15 0.000
H16 0.000
H17 0.000
H18 0.000
H19 0.000
H20 0.000
H21 0.000
H22 0.000
H23 0.000
H24 0.000
H25 0.000
H26 0.000
H27 0.000

Sum of the work: 0.248 eV. Energy above the relaxed shape: 0.235 eV

**C[C@H]1COC(=O)[C@@H]1C(N)=O**

Positions:
C1 1.580 1.455 0.094
C2 0.972 0.093 0.185
C3 1.104 -0.564 1.523
O4 0.022 -1.489 1.650
C5 -0.986 -1.121 0.828
O6 -2.018 -1.713 0.802
C7 -0.544 0.055 -0.035
C8 -1.020 -0.018 -1.469
N9 -2.293 -0.420 -1.697
O10 -0.266 0.444 -2.357
H11 1.456 1.859 -0.909
H12 1.086 2.134 0.795
H13 2.661 1.407 0.241
H14 1.411 -0.572 -0.608
H15 2.033 -1.122 1.640
H16 1.083 0.157 2.325
H17 -1.002 0.910 0.476
H18 -2.714 -0.956 -0.918
H19 -2.601 -0.552 -2.646

Relaxed positions:
C1 1.587 1.462 0.070
C2 0.965 0.083 0.162
C3 1.119 -0.565 1.533
O4 0.017 -1.483 1.669
C5 -0.978 -1.142 0.834
O6 -2.032 -1.719 0.819
C7 -0.547 0.042 -0.017
C8 -1.002 0.001 -1.472
N9 -2.272 -0.416 -1.664
O10 -0.267 0.384 -2.362
H11 1.441 1.871 -0.927
H12 1.134 2.137 0.797
H13 2.658 1.420 0.271
H14 1.407 -0.567 -0.594
H15 2.034 -1.137 1.651
H16 1.045 0.172 2.335
H17 -1.011 0.925 0.436
H18 -2.724 -0.939 -0.929
H19 -2.576 -0.527 -2.615

Forces:
C1 0.259 0.466 -0.440
C2 -0.291 -0.869 -1.809
C3 0.830 -0.483 0.377
O4 -0.335 0.196 0.019
C5 1.046 -0.152 -0.060
O6 -0.859 -0.268 -0.012
C7 -0.200 -0.466 0.923
C8 1.255 1.776 -2.084
N9 0.114 -0.637 1.409
O10 -1.351 -1.112 1.404
H11 -0.202 -0.054 0.015
H12 0.336 0.008 0.067
H13 -0.091 0.133 0.403
H14 -0.276 0.565 0.713
H15 -0.112 -0.054 -0.101
H16 -0.334 0.294 0.371
H17 -0.086 0.212 -0.334
H18 0.172 0.414 -0.956
H19 0.125 0.031 0.093

Work:
C1 0.008
C2 0.026
C3 0.008
O4 0.002
C5 0.006
O6 0.007
C7 0.012
C8 0.031
N9 0.023
O10 0.031
H11 0.001
H12 0.008
H13 0.007
H14 0.007
H15 0.000
H16 0.010
H17 0.009
H18 0.008
H19 0.003

Sum of the work: 0.206 eV. Energy above the relaxed shape: 0.207 eV

**C#CC/C=C\C(=O)CP(C)C**

Positions:
C1 2.406 4.594 -0.384
C2 1.998 3.432 -0.401
C3 1.622 1.978 -0.446
C4 1.044 1.549 0.816
C5 0.691 0.309 1.154
C6 0.744 -0.850 0.111
O7 0.985 -0.604 -1.108
C8 0.179 -2.157 0.621
P9 -1.624 -2.358 0.266
C10 -2.332 -0.808 0.752
C11 -1.649 -2.323 -1.471
H12 2.631 5.630 -0.316
H13 0.835 1.924 -1.251
H14 2.442 1.371 -0.814
H15 1.034 2.191 1.592
H16 0.403 0.112 2.135
H17 0.734 -2.921 0.128
H18 0.400 -2.299 1.723
H19 -2.159 -0.647 1.861
H20 -1.984 0.002 0.234
H21 -3.430 -0.969 0.565
H22 -2.755 -2.283 -1.808
H23 -1.182 -1.428 -1.880
H24 -1.158 -3.244 -1.922

Relaxed positions:
C1 2.351 4.591 -0.350
C2 2.013 3.436 -0.425
C3 1.597 2.037 -0.490
C4 1.116 1.526 0.842
C5 0.717 0.274 1.111
C6 0.692 -0.827 0.122
O7 1.009 -0.654 -1.045
C8 0.217 -2.163 0.612
P9 -1.599 -2.476 0.310
C10 -2.349 -0.859 0.762
C11 -1.655 -2.324 -1.515
H12 2.651 5.607 -0.295
H13 0.810 1.916 -1.236
H14 2.417 1.416 -0.850
H15 1.101 2.246 1.650
H16 0.399 0.038 2.118
H17 0.741 -2.951 0.073
H18 0.395 -2.284 1.680
H19 -2.231 -0.672 1.828
H20 -1.936 -0.019 0.202
H21 -3.417 -0.924 0.554
H22 -2.701 -2.312 -1.820
H23 -1.159 -1.424 -1.878
H24 -1.181 -3.194 -1.966

Forces:
C1 -1.031 -2.180 0.092
C2 1.073 1.186 -0.007
C3 -0.747 2.238 -2.167
C4 0.298 -2.576 -0.548
C5 0.816 -1.310 -3.194
C6 -0.933 2.062 -0.896
O7 -0.305 -1.024 3.109
C8 1.204 0.700 0.924
P9 0.558 -2.081 2.135
C10 -1.970 -1.186 2.322
C11 -1.225 -0.317 -2.936
H12 0.086 -0.023 -0.065
H13 0.724 -0.229 0.625
H14 0.073 -0.084 0.146
H15 -0.161 2.516 2.217
H16 -0.543 -0.500 1.351
H17 0.085 -0.935 -0.549
H18 -0.495 0.372 -1.142
H19 -0.374 -0.217 -1.266
H20 0.768 2.229 -1.358
H21 0.928 0.516 0.341
H22 1.661 -0.285 0.466
H23 0.199 -0.015 -0.191
H24 -0.689 1.145 0.590

Work:
C1 0.033
C2 0.011
C3 0.123
C4 0.033
C5 0.102
C6 0.043
O7 0.120
C8 0.017
P9 0.177
C10 0.059
C11 0.068
H12 0.000
H13 -0.003
H14 -0.005
H15 0.128
H16 0.008
H17 0.029
H18 0.029
H19 0.037
H20 0.017
H21 0.016
H22 0.046
H23 0.002
H24 0.024

Sum of the work: 1.113 eV. Energy above the relaxed shape: 1.102 eV